Computed geometry (isolated molecules, Å, at the energy minimum)

**NC[C@@H]1CCC[C@H]1Cc1ccccc1, C13H19N**

Rotational constants (GHz): 1.282, 0.449, 0.404

33
C13H19N
N -0.323 1.475 -1.914
C -0.283 0.052 -2.232
C 0.170 -0.892 -1.120
C 0.340 -2.332 -1.641
C -0.098 -3.228 -0.487
C -1.287 -2.458 0.082
C -0.826 -0.990 0.068
C -0.192 -0.599 1.413
C 0.218 0.846 1.462
C -0.753 1.841 1.603
C -0.409 3.186 1.570
C 0.921 3.562 1.400
C 1.899 2.582 1.278
C 1.547 1.235 1.311
H 0.592 1.784 -1.610
H -0.936 1.641 -1.126
H -1.281 -0.250 -2.562
H 0.377 -0.079 -3.093
H 1.131 -0.527 -0.748
H -0.332 -2.488 -2.491
H 1.353 -2.530 -1.989
H -0.351 -4.240 -0.800
H 0.697 -3.301 0.258
H -1.588 -2.789 1.077
H -2.144 -2.585 -0.581
H -1.679 -0.325 -0.099
H -0.915 -0.798 2.207
H 0.676 -1.237 1.601
H -1.789 1.554 1.736
H -1.175 3.941 1.679
H 1.191 4.607 1.370
H 2.936 2.864 1.158
H 2.315 0.477 1.218

**NC[C@@H]1CCC[C@@H]1N, C6H14N2**

Rotational constants (GHz): 3.382, 1.581, 1.299

22
C6H14N2
N 1.322 -2.229 0.665
C 1.423 -1.126 -0.295
C 0.067 -0.487 -0.525
C 0.150 0.802 -1.368
C -0.939 1.749 -0.815
C -1.708 0.912 0.214
C -0.675 -0.072 0.751
N 0.247 0.620 1.651
H 2.216 -2.691 0.766
H 0.678 -2.929 0.318
H 1.840 -1.429 -1.262
H 2.096 -0.377 0.124
H -0.574 -1.211 -1.041
H 0.007 0.588 -2.427
H 1.136 1.253 -1.261
H -0.475 2.603 -0.327
H -1.592 2.132 -1.598
H -2.505 0.348 -0.274
H -2.165 1.512 1.002
H -1.151 -0.936 1.225
H 0.873 -0.064 2.060
H -0.272 1.031 2.417

**NC[C@@H]1CCC[C@H]1N, C6H14N2**

Rotational constants (GHz): 3.088, 1.659, 1.153

22
C6H14N2
N 0.061 -0.893 2.515
C 0.523 0.269 1.750
C 0.527 -0.014 0.259
C 1.026 1.186 -0.559
C 0.342 1.073 -1.943
C -0.570 -0.158 -1.846
C -0.837 -0.321 -0.355
N -1.314 -1.657 -0.027
H 0.073 -0.690 3.505
H 0.694 -1.670 2.371
H -0.167 1.094 1.947
H 1.522 0.609 2.049
H 1.163 -0.885 0.062
H 2.113 1.202 -0.629
H 0.728 2.112 -0.064
H 1.066 0.970 -2.749
H -0.240 1.970 -2.153
H -0.051 -1.057 -2.185
H -1.484 -0.061 -2.433
H -1.529 0.474 -0.031
H -1.430 -1.729 0.976
H -2.215 -1.822 -0.458

**NC[C@@H]1CCC[C@@H]1O, C6H13NO**

Rotational constants (GHz): 3.312, 1.675, 1.414

21
C6H13NO
N -0.913 -2.115 0.709
C -0.108 -1.164 1.489
C 0.261 0.071 0.680
C -0.907 0.922 0.170
C -0.293 1.802 -0.942
C 1.106 1.209 -1.227
C 1.081 -0.171 -0.590
O 0.428 -1.049 -1.492
H -1.856 -1.769 0.595
H -0.985 -2.996 1.199
H 0.810 -1.680 1.777
H -0.606 -0.853 2.414
H 0.881 0.698 1.331
H -1.677 0.280 -0.257
H -1.366 1.506 0.966
H -0.216 2.841 -0.625
H -0.914 1.784 -1.834
H 1.884 1.812 -0.758
H 1.328 1.136 -2.290
H 2.085 -0.544 -0.359
H -0.024 -1.719 -0.956